Dissociation curves (computed, isolated molecules, molecules kept rigid in the shapes that they have in contact, zero with the same shapes far apart, ±0.1 kcal/mol)

**CC#CC(C)=N and c1cc[nH]c1, N···H**

| distance (Å) | interaction energy (kcal/mol) |
| --- | --- |
| 1.61 | -3.8 |
| 1.81 | -7.4 |
| 2.01 | -8.3 |
| 2.21 | -7.8 |
| 2.41 | -6.9 |
| 2.71 | -5.3 |
| 3.01 | -4.0 |
| 3.51 | -2.5 |
| 4.01 | -1.6 |
| 5.01 | -0.8 |
| 6.01 | -0.4 |
| 8.01 | -0.2 |

**[SiH3]/C=C/CS and CNC, S···C**

| distance (Å) | interaction energy (kcal/mol) |
| --- | --- |
| 3.56 | -2.6 |
| 3.76 | -4.0 |
| 3.96 | -4.4 |
| 4.16 | -4.2 |
| 4.36 | -3.8 |
| 4.66 | -3.0 |
| 4.96 | -2.4 |
| 5.46 | -1.5 |
| 5.96 | -1.0 |
| 6.96 | -0.4 |
| 7.96 | -0.2 |
| 9.96 | -0.1 |

**C=CC/C=C/Br and C#C, Br···H**

| distance (Å) | interaction energy (kcal/mol) |
| --- | --- |
| 2.53 | -1.6 |
| 2.73 | -2.3 |
| 2.93 | -2.5 |
| 3.13 | -2.4 |
| 3.33 | -2.2 |
| 3.63 | -1.8 |
| 3.93 | -1.5 |
| 4.43 | -1.0 |
| 4.93 | -0.7 |
| 5.93 | -0.3 |
| 6.93 | -0.1 |
| 8.93 | 0.0 |

**C=C=C[SiH3] and C#N, C···C**

| distance (Å) | interaction energy (kcal/mol) |
| --- | --- |
| 3.00 | -1.1 |
| 3.20 | -2.6 |
| 3.40 | -2.9 |
| 3.60 | -2.7 |
| 3.80 | -2.4 |
| 4.10 | -1.8 |
| 4.40 | -1.3 |
| 4.90 | -0.8 |
| 5.40 | -0.5 |
| 6.40 | -0.2 |
| 7.40 | -0.1 |
| 9.40 | 0.0 |

**FCC[SiH3] and CC, C···C**

| distance (Å) | interaction energy (kcal/mol) |
| --- | --- |
| 3.21 | -0.6 |
| 3.41 | -1.7 |
| 3.61 | -1.9 |
| 3.81 | -1.8 |
| 4.01 | -1.5 |
| 4.31 | -1.1 |
| 4.61 | -0.8 |
| 5.11 | -0.4 |
| 5.61 | -0.3 |
| 6.61 | -0.1 |
| 7.61 | 0.0 |
| 9.61 | 0.0 |

**NC[C@@H]1CCN1 and CNC, H···N**

| distance (Å) | interaction energy (kcal/mol) |
| --- | --- |
| 1.85 | -2.1 |
| 2.05 | -4.6 |
| 2.25 | -5.1 |
| 2.45 | -4.8 |
| 2.65 | -4.2 |
| 2.95 | -3.2 |
| 3.25 | -2.3 |
| 3.75 | -1.4 |
| 4.25 | -0.8 |
| 5.25 | -0.4 |
| 6.25 | -0.2 |
| 8.25 | -0.1 |